## Reaction enthalpies from bond strengths (calculated, gas phase, 298.15 K, bond dissociation enthalpies in kcal/mol, ±0.5 kcal/mol)

COOCC=CCC(N)=O + CCl → C + COOCC=CC(Cl)C(N)=O; broken H-C in COOCC=CCC(N)=O 84.7, C-Cl in CCl 83.6; formed H-C in C 104.7, C-Cl in COOCC=CC(Cl)C(N)=O 66.6; ΔH 168.3 - 171.3 = -3.0 kcal/mol